## Computed vibrations (gas phase, harmonic)

### COC(=O)[C@@H]1CC[C@@H](C(C)=O)C1=O, C9H12O4

Frequencies (harmonic, cm-1): 24, 38, 61, 89, 124, 151, 155, 168, 218, 227, 271, 303, 347, 390, 442, 491, 560, 570, 593, 650, 702, 775, 810, 874, 896, 921, 952, 978, 1004, 1016, 1035, 1073, 1135, 1138, 1158, 1183, 1186, 1209, 1213, 1238, 1261, 1287, 1318, 1333, 1364, 1390, 1399, 1476, 1480, 1485, 1497, 1506, 1507, 1517, 1772, 1786, 1805, 3040, 3043, 3060, 3068, 3069, 3072, 3114, 3123, 3132, 3153, 3166, 3185
Zero-point energy: 531 kJ/mol
Entropy at 298.15 K (vibrations below 60 cm^-1 counted as 60): 483.0 J/(mol K)
Rotational constants (GHz): 1.700, 0.451, 0.401

### COC(=O)[C@@H]1CC[C@H](C(C)=O)C1=O, C9H12O4

Frequencies (harmonic, cm-1): 31, 36, 64, 100, 127, 149, 153, 173, 220, 229, 296, 315, 356, 378, 463, 481, 557, 570, 618, 660, 724, 751, 790, 861, 894, 930, 947, 973, 994, 1031, 1041, 1085, 1106, 1135, 1171, 1185, 1196, 1199, 1203, 1228, 1260, 1291, 1311, 1346, 1351, 1388, 1400, 1477, 1479, 1485, 1488, 1497, 1507, 1512, 1773, 1787, 1806, 3043, 3057, 3058, 3069, 3076, 3078, 3118, 3131, 3138, 3153, 3167, 3184
Zero-point energy: 531 kJ/mol
Entropy at 298.15 K (vibrations below 60 cm^-1 counted as 60): 479.5 J/(mol K)
Rotational constants (GHz): 1.486, 0.504, 0.465

### COC(=O)[C@@H]1CC[C@@H](C(F)(F)F)C1=O, C8H9F3O3

Frequencies (harmonic, cm-1): 21, 39, 62, 84, 122, 143, 155, 210, 217, 252, 291, 325, 353, 395, 442, 516, 526, 573, 593, 623, 706, 708, 790, 820, 874, 902, 927, 963, 1010, 1012, 1055, 1123, 1136, 1150, 1184, 1187, 1198, 1216, 1231, 1243, 1281, 1285, 1305, 1336, 1346, 1393, 1400, 1480, 1497, 1504, 1507, 1516, 1791, 1819, 3061, 3063, 3070, 3071, 3076, 3130, 3139, 3154, 3187
Zero-point energy: 447 kJ/mol
Entropy at 298.15 K (vibrations below 60 cm^-1 counted as 60): 484.2 J/(mol K)
Rotational constants (GHz): 1.572, 0.371, 0.336

### COC(=O)[C@@H]1CC[C@H](C(F)(F)F)C1=O, C8H9F3O3

Frequencies (harmonic, cm-1): 18, 45, 55, 93, 134, 148, 153, 204, 218, 254, 311, 339, 357, 397, 453, 500, 556, 569, 601, 633, 687, 732, 737, 847, 859, 912, 924, 954, 995, 1024, 1076, 1094, 1127, 1168, 1180, 1186, 1201, 1212, 1224, 1252, 1264, 1292, 1307, 1333, 1354, 1370, 1404, 1479, 1491, 1498, 1507, 1511, 1785, 1816, 3060, 3061, 3070, 3081, 3114, 3135, 3144, 3154, 3188
Zero-point energy: 448 kJ/mol
Entropy at 298.15 K (vibrations below 60 cm^-1 counted as 60): 481.1 J/(mol K)
Rotational constants (GHz): 1.222, 0.451, 0.419

### COC(=O)[C@@H]1CC[C@@H](C=O)C1=O, C8H10O4

Frequencies (harmonic, cm-1): 28, 40, 85, 100, 129, 154, 198, 221, 225, 281, 320, 376, 437, 535, 552, 627, 651, 721, 773, 812, 872, 899, 925, 960, 980, 1012, 1033, 1078, 1140, 1150, 1174, 1185, 1190, 1212, 1237, 1254, 1284, 1308, 1332, 1362, 1390, 1413, 1480, 1497, 1505, 1507, 1516, 1771, 1788, 1809, 2975, 3032, 3060, 3068, 3069, 3071, 3126, 3134, 3154, 3186
Zero-point energy: 457 kJ/mol
Entropy at 298.15 K (vibrations below 60 cm^-1 counted as 60): 454.4 J/(mol K)
Rotational constants (GHz): 2.181, 0.524, 0.468

### COC(=O)[C@@H]1CC[C@@H](CN)C1=O, C8H13NO3

Frequencies (harmonic, cm-1): 29, 37, 87, 115, 131, 153, 201, 214, 247, 271, 293, 321, 375, 439, 493, 561, 585, 663, 694, 774, 809, 868, 885, 908, 926, 958, 972, 1007, 1014, 1055, 1106, 1118, 1156, 1171, 1185, 1189, 1210, 1216, 1238, 1279, 1304, 1322, 1333, 1354, 1380, 1386, 1420, 1479, 1496, 1503, 1505, 1507, 1515, 1662, 1780, 1802, 3011, 3024, 3060, 3064, 3069, 3074, 3084, 3115, 3126, 3152, 3184, 3510, 3597
Zero-point energy: 555 kJ/mol
Entropy at 298.15 K (vibrations below 60 cm^-1 counted as 60): 460.8 J/(mol K)
Rotational constants (GHz): 1.934, 0.556, 0.486